Isomers (calculated, isolated molecules, 298.15 K)

C10H12F2N4O2S2 (±0.3 kcal/mol):

| isomer | enthalpy above the lowest of these (kcal/mol) |
| --- | --- |
| O=S(=O)(N[C@H]1CCN[C@@H](C#CC(F)F)N1)c1nccs1 | 0.0 |
| O=S(=O)(N[C@H]1CCN[C@H](C#CC(F)F)N1)c1nccs1 | 0.2 |

C12H16FNO (±0.2 kcal/mol):

| isomer | enthalpy above the lowest of these (kcal/mol) |
| --- | --- |
| COCCN(C)/C=C/c1ccc(F)cc1 | 0.0 |
| COCCN(C)/C=C\c1ccc(F)cc1 | 3.9 |

C7H11ClS (±0.4 kcal/mol):

| isomer | enthalpy above the lowest of these (kcal/mol) |
| --- | --- |
| S[C@H]1CCC=C[C@@H]1CCl | 0.0 |
| CS[C@H]1C=CCC[C@@H]1Cl | 0.5 |
| CS[C@H]1CCC=C1CCl | 3.7 |
| CS/C=C(/CCl)C1CC1 | 27.8 |
| CS[C@H]1C[C@H]1/C=C/CCl | 27.9 |
| CS/C(=C\CCl)C1CC1 | 27.9 |

C13H12F6N2O3 (±0.3 kcal/mol):

| isomer | enthalpy above the lowest of these (kcal/mol) |
| --- | --- |
| O=C(Nc1ccccc1)[C@]1(OC(F)(F)F)C[C@H](OC(F)(F)F)CN1 | 0.0 |
| O=C(Nc1ccccc1)[C@]1(OC(F)(F)F)C[C@@H](OC(F)(F)F)CN1 | 0.9 |

C12H22N6O4S (±0.3 kcal/mol):

| isomer | enthalpy above the lowest of these (kcal/mol) |
| --- | --- |
| OC[C@H](CCOc1nn[nH]n1)NCO[C@H]1N[C@H]2CCO[C@H]2CS1 | 0.0 |
| OC[C@H](CCOc1nn[nH]n1)NCO[C@H]1N[C@@H]2CCO[C@H]2CS1 | 3.0 |
| OC[C@H](CCOc1nn[nH]n1)NCO[C@@H]1N[C@H]2CCO[C@H]2CS1 | 3.6 |
| OC[C@H](CCOc1nn[nH]n1)NCO[C@H]1N[C@H]2CCO[C@@H]2CS1 | 4.4 |

C4H7BO3 (±0.18 kcal/mol):

| isomer | enthalpy above the lowest of these (kcal/mol) |
| --- | --- |
| C=C(/C=C\O)B(O)O | 0.0 |
| C=C(/C=C/O)B(O)O | 2.2 |

C7H9F (±0.4 kcal/mol):

| isomer | enthalpy above the lowest of these (kcal/mol) |
| --- | --- |
| FC1=C[C@H]2CC[C@@H]1C2 | 0.0 |
| C/C=C/C=C/C=C\F | 12.4 |
| C=CC/C=C/C=C\F | 19.8 |
| C=C(C)[C@H]1C=C(F)C1 | 24.9 |
| CC#C/C=C(\C)CF | 25.7 |
| C=C(C)C#CCCF | 28.7 |
| C=CC[C@H](F)C#CC | 32.3 |
| F[C@H]1C=C1C1CCC1 | 50.3 |

C6H11BrO2S (±0.5 kcal/mol):

| isomer | enthalpy above the lowest of these (kcal/mol) |
| --- | --- |
| CS[C@H]1COC[C@@H](Br)[C@@H]1O | 0.0 |
| CCO[C@]1(Br)CCSCO1 | 1.9 |
| CC(=O)C[C@H](Br)C[S@@](C)=O | 5.4 |
| C=C(C)[C@H](Br)CS(C)(=O)=O | 8.3 |